Distorted molecules: calculated positions (Å) and forces (eV/Å, ±0.009); atoms in the order of the SMILES, hydrogens last

C[C@@H](F)CF:

Energy above the relaxed shape: 0.506 eV

Positions:
C1 -0.515 0.535 -1.109
C2 -0.322 0.304 0.442
F3 -1.484 -0.372 0.915
C4 0.871 -0.657 0.592
F5 1.151 -0.778 2.025
H6 -1.497 1.184 -1.151
H7 0.317 1.018 -1.509
H8 -0.689 -0.450 -1.571
H9 -0.178 1.239 0.997
H10 0.585 -1.640 0.331
H11 1.735 -0.314 0.098

Forces:
C1 -3.578 -0.022 2.593
C2 0.264 -1.366 -1.643
F3 1.110 0.875 -0.267
C4 -1.719 0.863 3.463
F5 0.041 0.316 -1.804
H6 2.036 -1.242 -0.459
H7 1.195 0.915 -0.785
H8 0.030 0.535 0.043
H9 -0.181 -0.395 -0.044
H10 -0.252 -0.902 -0.667
H11 1.052 0.422 -0.429

CC(=O)OOC(=O)Cc1ccc(C(F)(F)F)cc1:

Energy above the relaxed shape: 0.576 eV

Positions:
C1 -1.460 3.546 3.127
C2 -0.726 2.358 2.588
O3 -1.183 1.330 2.194
O4 0.621 2.649 2.591
O5 1.359 1.566 2.017
C6 1.316 1.643 0.642
O7 0.742 2.489 0.033
C8 2.177 0.522 0.001
C9 1.165 -0.501 -0.600
C10 1.401 -0.884 -1.919
C11 0.566 -1.797 -2.547
C12 -0.518 -2.327 -1.854
C13 -1.393 -3.326 -2.551
F14 -2.466 -3.654 -1.828
F15 -1.832 -2.861 -3.729
F16 -0.730 -4.462 -2.812
C17 -0.769 -1.945 -0.543
C18 0.073 -1.032 0.081
H19 -1.699 4.199 2.288
H20 -2.382 3.203 3.585
H21 -0.855 4.097 3.837
H22 2.637 -0.015 0.890
H23 2.809 0.877 -0.626
H24 2.240 -0.466 -2.458
H25 0.751 -2.093 -3.570
H26 -1.618 -2.349 -0.014
H27 -0.139 -0.717 1.095

Forces:
C1 -0.026 -0.016 -0.032
C2 -0.030 -0.046 -0.012
O3 0.003 0.029 0.018
O4 -0.041 -0.036 -0.047
O5 0.115 -0.260 -0.192
C6 0.989 0.086 -0.881
O7 -0.244 0.059 0.110
C8 -6.006 -3.592 6.767
C9 1.071 0.731 -0.532
C10 -0.152 -0.164 -0.057
C11 -0.006 -0.023 -0.026
C12 0.023 0.007 -0.005
C13 -0.016 0.017 -0.002
F14 0.000 0.001 -0.004
F15 0.010 -0.017 0.017
F16 -0.004 0.001 -0.007
C17 0.048 -0.005 -0.074
C18 0.201 0.260 0.278
H19 0.007 -0.005 0.011
H20 0.003 0.004 0.000
H21 0.020 0.023 0.023
H22 0.041 0.689 -1.248
H23 4.015 2.265 -4.086
H24 -0.020 -0.012 -0.010
H25 -0.004 -0.007 -0.010
H26 0.013 0.013 0.009
H27 -0.014 -0.003 -0.007